Calculated enthalpies of isomers (gas phase, 298.15 K)

C6H8NO4P (±0.5 kcal/mol):

isomer: relative enthalpy (kcal/mol)
- Nc1cccc(OP(=O)(O)O)c1: 0.0
- O=P(O)(O)OCc1ccncc1: 9.2

C14H20N2Si (±0.7 kcal/mol):

- CN(C)c1cc([Si](C)(C)C)c2ccccc2n1: 0.0
- CN(/C=C/[Si](C)(C)C)Cc1ccc(C#N)cc1: 23.4

C8H11FO3 (±0.2 kcal/mol):

- C=C[C@H](F)OC/C=C\OC(C)=O: 0.0
- C=C[C@H](F)OC/C=C/OC(C)=O: 0.1

C12H16O (±0.2 kcal/mol):

- C=C(CO/C=C/C#CC)C1CCC1: 0.0
- C=C(CO/C=C\C#CC)C1CCC1: 0.4